Calculated enthalpies of homolysis (isolated molecules, 298.15 K, some bonds left out, from a machine-learned potential, ±1.8 kJ/mol)

CCCOC(C)=S

bond  radicals formed        enthalpy of homolysis (kJ/mol)
C-O   [CH2]CC + CC([O])=S    273
C-C   [CH2]C + [CH2]OC(C)=S  374
C-C   CCCO[C]=S + [CH3]      376
C-C   [CH3] + [CH2]COC(C)=S  380
C-H   [CH2]C(=S)OCCC + [H]   383
C-O   CCC[O] + C[C]=S        400
C-H   CC[CH]OC(C)=S + [H]    410
C-H   C[CH]COC(C)=S + [H]    416
C-H   [CH2]CCOC(C)=S + [H]   426

COC(O)CC(C)=O

bond  radicals formed          enthalpy of homolysis (kJ/mol)
C-C   CO[CH]O + [CH2]C(C)=O    358
C-O   [CH3] + CC(=O)CC([O])O   359
C-C   COC(O)C[C]=O + [CH3]     361
C-C   [CH2]C(O)OC + C[C]=O     363
C-O   C[O] + CC(=O)C[CH]O      376
C-H   [CH2]C(=O)CC(O)OC + [H]  403
C-H   CO[C](O)CC(C)=O + [H]    404
C-H   COC(O)[CH]C(C)=O + [H]   406
C-H   [CH2]OC(O)CC(C)=O + [H]  407
C-O   CO[CH]CC(C)=O + [OH]     422
O-H   COC([O])CC(C)=O + [H]    452

NCc1cnc(S)nc1

bond  radicals formed           enthalpy of homolysis (kJ/mol)
C-N   [NH2] + [CH2]c1cnc(S)nc1  307
C-H   N[CH]c1cnc(S)nc1 + [H]    336
C-S   NCc1cn[c]nc1 + [SH]       365
S-H   NCc1cnc([S])nc1 + [H]     375
C-C   [CH2]N + Sc1nc[c]cn1      410
N-H   [NH]Cc1cnc(S)nc1 + [H]    421
C-H   NCc1[c]nc(S)nc1 + [H]     446

NC(=O)O

bond  radicals formed   enthalpy of homolysis (kJ/mol)
C-N   [NH2] + O=[C]O    435
C-O   N[C]=O + [OH]     457
O-H   NC([O])=O + [H]   460
N-H   [NH]C(=O)O + [H]  476

O=[N+]([O-])OCCS

bond  radicals formed              enthalpy of homolysis (kJ/mol)
N-O   O=[N+][O-] + [O]CCS          171
C-S   [CH2]CO[N+](=O)[O-] + [SH]   314
C-O   [O][N+](=O)[O-] + [CH2]CS    342
C-C   [CH2]O[N+](=O)[O-] + [CH2]S  350
S-H   O=[N+]([O-])OCC[S] + [H]     366
C-H   O=[N+]([O-])OC[CH]S + [H]    391

C=COC(Br)C=C

bond  radicals formed        enthalpy of homolysis (kJ/mol)
C-O   C=C[O] + C=C[CH]Br     216
C-Br  C=C[CH]OC=C + [Br]     228
C-H   C=CO[C](Br)C=C + [H]   361
C-C   C=CO[CH]Br + [CH]=C    417
C-O   [CH]=C + C=CC([O])Br   419
C-H   C=[C]C(Br)OC=C + [H]   457
C-H   C=[C]OC(Br)C=C + [H]   462
C-H   [CH]=CC(Br)OC=C + [H]  468
C-H   [CH]=COC(Br)C=C + [H]  477

CC(C)C1COC(O)C1

bond  radicals formed            enthalpy of homolysis (kJ/mol)
C-C   C[CH]C + OC1C[CH]CO1       361
C-C   [CH3] + C[CH]C1COC(O)C1    371
C-H   CC(C)C1[CH]OC(O)C1 + [H]   397
C-H   CC(C)C1CO[C](O)C1 + [H]    402
C-H   CC(C)[C]1COC(O)C1 + [H]    407
C-H   C[C](C)C1COC(O)C1 + [H]    408
C-O   CC(C)C1C[CH]OC1 + [OH]     413
C-H   CC(C)C1[CH]C(O)OC1 + [H]   419
C-H   [CH2]C(C)C1COC(O)C1 + [H]  427
O-H   CC(C)C1COC([O])C1 + [H]    444

CCNCCl

bond  radicals formed    enthalpy of homolysis (kJ/mol)
C-Cl  [CH2]NCC + [Cl]    343
C-C   [CH3] + [CH2]NCCl  354
C-N   CC[NH] + [CH2]Cl   362
C-N   [CH2]C + [NH]CCl   364
C-H   C[CH]NCCl + [H]    393
C-H   CCN[CH]Cl + [H]    404
N-H   CC[N]CCl + [H]     415
C-H   [CH2]CNCCl + [H]   426